Computed positions (bohr), relaxed positions (bohr), forces (hartree/bohr, ±0.00018) and work on the way back, half of force times distance (hartree), distorted molecules. Atoms in the order of the SMILES, hydrogens last

COC[C@@H]1C[C@H]1/C=C/c1ccc(Cl)cc1

30
positions, relaxed positions, forces, work
C -2.734 -8.862 3.964 -2.698 -8.822 3.972 0.0184 0.0121 0.0156 0.0006
O -2.180 -6.342 3.059 -2.228 -6.364 3.068 -0.0071 -0.0236 0.0129 0.0005
C -3.014 -6.073 0.554 -3.035 -6.086 0.540 -0.0076 0.0066 0.0027 0.0000
C -2.606 -3.388 -0.255 -2.593 -3.426 -0.287 0.0181 -0.0290 -0.0135 0.0009
C -2.135 -2.925 -2.975 -2.109 -2.896 -3.035 -0.0052 0.0240 -0.0280 0.0011
C 0.025 -2.666 -1.119 0.011 -2.668 -1.166 -0.0179 0.0070 -0.0135 0.0004
C 1.078 -0.178 -0.487 1.059 -0.192 -0.409 0.0165 -0.0102 0.0440 0.0016
C 0.756 1.982 -1.695 0.790 1.958 -1.712 -0.0002 -0.0007 -0.0088 0.0001
C 1.731 4.433 -0.992 1.759 4.450 -0.977 0.0034 0.0210 0.0134 0.0003
C 1.671 6.377 -2.803 1.732 6.405 -2.750 0.0128 0.0085 0.0127 0.0008
C 2.691 8.773 -2.213 2.652 8.797 -2.174 -0.0054 -0.0025 0.0097 0.0003
C 3.627 9.144 0.252 3.610 9.245 0.222 0.0010 0.0133 -0.0222 0.0010
Cl 4.793 12.181 0.979 4.756 12.216 0.977 -0.0032 -0.0126 0.0004 -0.0002
C 3.673 7.223 2.086 3.647 7.345 2.038 0.0114 0.0563 -0.0024 0.0033
C 2.679 4.986 1.501 2.720 4.971 1.433 -0.0175 -0.0314 -0.0467 0.0015
H -1.981 -8.994 5.949 -2.033 -8.902 5.910 -0.0125 0.0041 -0.0201 0.0009
H -1.677 -10.247 2.861 -1.692 -10.239 2.847 -0.0014 -0.0010 -0.0036 0.0000
H -4.758 -9.330 3.886 -4.720 -9.262 3.928 0.0048 0.0052 0.0012 0.0003
H -2.010 -7.394 -0.690 -1.985 -7.389 -0.690 0.0019 0.0021 -0.0015 0.0000
H -5.033 -6.555 0.444 -5.046 -6.572 0.389 0.0006 0.0006 -0.0011 0.0000
H -3.601 -1.959 0.656 -3.633 -2.000 0.744 -0.0173 0.0187 0.0189 0.0007
H -2.951 -1.152 -3.818 -2.906 -1.189 -3.816 0.0108 -0.0209 0.0121 0.0006
H -2.099 -4.466 -4.346 -2.068 -4.485 -4.316 0.0002 0.0022 0.0088 0.0001
H 1.290 -4.225 -1.146 1.362 -4.206 -1.158 0.0118 -0.0087 0.0026 0.0003
H 2.148 -0.112 1.347 2.109 -0.190 1.351 -0.0091 -0.0032 -0.0190 0.0003
H -0.192 1.896 -3.469 -0.195 1.901 -3.509 -0.0081 0.0024 -0.0124 0.0003
H 0.923 6.072 -4.692 0.987 6.046 -4.620 0.0006 -0.0029 0.0047 0.0002
H 2.628 10.321 -3.621 2.629 10.294 -3.561 0.0031 -0.0121 0.0146 0.0006
H 4.417 7.723 3.918 4.383 7.738 3.901 -0.0003 -0.0048 0.0019 0.0000
H 2.685 3.565 2.875 2.725 3.518 2.869 -0.0025 -0.0207 0.0167 0.0004

Sum of the work: 0.0172 hartree. Energy above the relaxed shape: 0.0172 hartree

O=CC[C@@H](Br)CC1CCC1

23
positions, relaxed positions, forces, work
O 0.974 -4.647 3.227 0.974 -4.647 3.227 0.0004 -0.0001 0.0003 0.0000
C 0.789 -3.344 5.089 0.789 -3.344 5.089 -0.0003 -0.0017 -0.0032 0.0000
C -0.567 -0.843 5.178 -0.567 -0.843 5.178 -0.0087 0.0133 0.0026 0.0000
C -1.451 0.052 2.607 -1.451 0.052 2.607 -0.0035 0.0107 0.0023 0.0000
Br -4.394 3.334 3.227 -3.904 2.787 3.125 0.0346 -0.0386 -0.0073 0.0194
C 0.687 0.956 0.926 0.687 0.956 0.926 -0.0119 0.0124 0.0025 0.0000
C -0.122 1.542 -1.750 -0.122 1.542 -1.750 -0.0003 0.0004 -0.0009 0.0000
C -1.175 -0.637 -3.389 -1.175 -0.637 -3.389 -0.0006 0.0001 -0.0001 0.0000
C 0.241 0.516 -5.665 0.241 0.516 -5.665 -0.0002 0.0005 0.0001 0.0000
C 1.950 1.931 -3.769 1.950 1.931 -3.769 0.0002 0.0002 -0.0003 0.0000
H 1.608 -3.968 6.904 1.608 -3.968 6.904 -0.0007 0.0010 0.0000 0.0000
H 0.671 0.555 6.064 0.671 0.555 6.064 0.0000 -0.0010 0.0000 0.0000
H -2.160 -1.084 6.472 -2.160 -1.084 6.472 0.0001 -0.0001 0.0002 0.0000
H -2.528 -1.426 1.670 -2.528 -1.426 1.670 -0.0098 0.0075 0.0004 0.0000
H 2.080 -0.570 0.868 2.080 -0.570 0.868 -0.0012 -0.0024 0.0022 0.0000
H 1.587 2.599 1.796 1.587 2.599 1.796 0.0009 -0.0008 -0.0003 0.0000
H -1.435 3.133 -1.775 -1.435 3.133 -1.775 -0.0001 -0.0002 0.0010 0.0000
H -3.216 -0.850 -3.525 -3.216 -0.850 -3.525 0.0001 0.0001 0.0002 0.0000
H -0.343 -2.436 -2.821 -0.343 -2.436 -2.821 0.0003 -0.0005 0.0000 0.0000
H 1.136 -0.767 -6.995 1.136 -0.767 -6.995 0.0001 -0.0003 -0.0001 0.0000
H -0.961 1.827 -6.700 -0.961 1.827 -6.700 0.0001 -0.0002 0.0001 0.0000
H 2.518 3.855 -4.218 2.518 3.855 -4.218 -0.0001 0.0000 0.0002 0.0000
H 3.625 0.822 -3.311 3.625 0.822 -3.311 0.0003 -0.0003 0.0000 0.0000

Sum of the work: 0.0194 hartree. Energy above the relaxed shape: 0.0262 hartree

C#CCCCC[SiH3]

19
positions, relaxed positions, forces, work
C -4.522 -4.936 0.574 -4.487 -4.947 0.530 -0.0025 -0.0304 0.0170 -0.0003
C -4.201 -3.074 -0.628 -4.208 -3.027 -0.664 -0.0014 0.0299 -0.0135 0.0010
C -3.900 -0.743 -1.985 -3.849 -0.673 -2.064 -0.0006 0.0359 -0.0364 0.0027
C -2.161 1.240 -0.642 -2.150 1.209 -0.671 0.0017 -0.0230 0.0020 0.0003
C 0.570 0.249 -0.336 0.540 0.253 -0.330 -0.0037 0.0070 0.0005 0.0001
C 2.261 2.138 1.161 2.218 2.142 1.075 -0.0110 0.0123 -0.0384 0.0019
Si 5.579 1.136 1.454 5.560 1.046 1.414 -0.0006 -0.0302 -0.0081 0.0015
H -4.724 -6.656 1.543 -4.743 -6.643 1.569 -0.0016 -0.0067 0.0050 0.0000
H -5.776 0.210 -2.475 -5.694 0.176 -2.417 0.0213 -0.0165 0.0121 0.0015
H -3.071 -1.163 -3.905 -3.031 -1.107 -3.908 -0.0055 0.0027 0.0183 -0.0001
H -2.124 2.988 -1.692 -2.119 2.975 -1.739 -0.0024 0.0047 -0.0059 0.0001
H -2.986 1.644 1.204 -2.975 1.629 1.173 0.0020 0.0004 0.0010 0.0000
H 1.346 -0.129 -2.257 1.348 -0.151 -2.190 -0.0021 0.0023 0.0134 0.0004
H 0.482 -1.540 0.684 0.498 -1.541 0.688 0.0018 -0.0017 -0.0020 0.0000
H 1.431 2.507 2.979 1.442 2.506 2.955 -0.0040 0.0040 0.0082 -0.0001
H 2.268 3.949 0.016 2.217 3.959 0.088 -0.0009 -0.0144 0.0167 0.0006
H 5.659 -1.362 2.830 5.651 -1.347 2.852 0.0015 0.0094 -0.0031 0.0000
H 7.092 2.964 2.751 7.113 2.948 2.742 0.0097 0.0117 0.0086 0.0000
H 6.661 0.659 -1.112 6.671 0.593 -1.110 -0.0017 0.0027 0.0047 -0.0001

Sum of the work: 0.0096 hartree. Energy above the relaxed shape: 0.0097 hartree

CN(C)Cc1cccc(S)c1

24
positions, relaxed positions, forces, work
C -1.682 -2.106 5.488 -1.595 -2.003 5.450 0.0543 0.0083 -0.0239 0.0032
N -1.371 -0.874 3.029 -1.331 -0.671 3.068 -0.0281 0.0623 0.0335 0.0064
C -3.810 -0.255 1.949 -3.794 -0.310 1.911 0.0222 -0.0727 -0.0679 0.0035
C 0.268 -2.010 1.344 0.338 -2.068 1.386 0.0252 -0.0479 -0.0108 0.0020
C 1.042 -0.581 -1.058 1.006 -0.595 -0.956 -0.0152 0.0082 0.0746 0.0040
C 0.871 -1.719 -3.267 0.884 -1.704 -3.334 0.0021 -0.0245 -0.0887 0.0028
C 1.647 -0.300 -5.498 1.549 -0.323 -5.474 -0.0112 -0.0552 0.0020 0.0012
C 2.507 2.072 -5.240 2.329 2.169 -5.256 -0.0169 0.0647 -0.0057 0.0047
C 2.312 3.411 -2.844 2.449 3.294 -2.871 0.0201 -0.0398 -0.0150 0.0039
S 3.349 6.510 -2.793 3.449 6.471 -2.713 0.0003 0.0125 0.0153 0.0004
C 1.791 1.948 -0.746 1.789 1.912 -0.735 -0.0022 0.0063 -0.0046 -0.0001
H -2.848 -0.950 6.615 -2.810 -0.925 6.710 -0.0144 0.0102 0.0148 0.0006
H -2.488 -3.927 5.169 -2.425 -3.897 5.207 -0.0084 -0.0214 0.0057 -0.0005
H 0.264 -2.252 6.395 0.248 -2.212 6.340 -0.0268 -0.0021 -0.0094 0.0004
H -3.518 0.584 -0.047 -3.598 0.726 0.146 -0.0096 -0.0073 0.0372 0.0035
H -4.808 -2.239 1.627 -4.736 -2.123 1.507 0.0092 0.0314 -0.0018 0.0023
H -5.030 0.692 3.124 -4.994 0.777 3.179 -0.0203 0.0322 0.0266 0.0017
H -0.565 -3.895 0.829 -0.501 -3.892 0.830 0.0067 0.0047 -0.0094 0.0002
H 1.959 -2.525 2.456 2.063 -2.492 2.436 -0.0002 0.0036 -0.0073 0.0001
H 0.161 -3.699 -3.581 0.261 -3.642 -3.518 0.0085 0.0247 0.0103 0.0015
H 1.581 -1.252 -7.396 1.446 -1.190 -7.321 0.0010 0.0132 0.0229 0.0012
H 2.781 3.288 -6.952 2.839 3.241 -6.918 0.0057 -0.0158 0.0164 0.0008
H 3.322 6.736 -0.225 3.308 6.686 -0.201 -0.0001 0.0007 -0.0132 -0.0002
H 1.855 2.662 1.171 1.836 2.767 1.121 -0.0018 0.0037 -0.0018 0.0003

Sum of the work: 0.0439 hartree. Energy above the relaxed shape: 0.0435 hartree

C=CCc1cccnc1C(=O)O

21
positions, relaxed positions, forces, work
C 1.003 1.278 6.050 0.932 1.224 6.057 -0.0327 -0.0348 -0.0426 0.0020
C -0.496 1.376 3.983 -0.502 1.369 3.994 0.0139 0.0039 0.0109 0.0000
C -1.297 -0.895 2.487 -1.333 -0.896 2.497 -0.0164 0.0113 -0.0076 0.0003
C -0.109 -0.952 -0.106 -0.126 -0.940 -0.087 -0.0092 0.0031 0.0134 0.0002
C 2.044 -2.417 -0.473 2.021 -2.423 -0.473 -0.0072 0.0202 -0.0242 0.0000
C 3.256 -2.456 -2.748 3.204 -2.481 -2.806 0.0003 -0.0083 -0.0191 0.0006
C 2.190 -1.048 -4.748 2.196 -1.040 -4.754 0.0349 -0.0109 -0.0054 0.0001
N 0.241 0.394 -4.455 0.153 0.384 -4.442 -0.0394 0.0111 0.0224 0.0018
C -0.971 0.419 -2.132 -0.970 0.448 -2.171 0.0044 0.0083 -0.0390 0.0009
C -3.282 2.107 -2.125 -3.247 2.160 -2.097 0.0126 0.0123 -0.0080 0.0004
O -4.435 2.627 -0.261 -4.467 2.580 -0.226 -0.0119 -0.0026 0.0178 0.0006
O -3.844 3.227 -4.335 -3.795 3.193 -4.327 0.0241 -0.0214 -0.0127 0.0009
H 1.407 2.845 7.094 1.491 2.900 7.079 0.0131 0.0411 0.0236 0.0015
H 1.579 -0.518 6.767 1.569 -0.578 6.788 0.0052 -0.0088 0.0039 0.0003
H -1.142 3.176 3.243 -1.138 3.185 3.299 -0.0001 -0.0008 0.0025 0.0001
H -0.808 -2.577 3.469 -0.771 -2.610 3.495 0.0082 -0.0159 0.0094 0.0005
H -3.371 -0.896 2.311 -3.378 -0.879 2.314 0.0077 0.0023 -0.0004 0.0000
H 2.754 -3.412 1.030 2.753 -3.532 1.082 0.0158 -0.0246 0.0349 0.0024
H 4.884 -3.683 -3.073 4.867 -3.621 -3.121 -0.0047 0.0073 0.0010 0.0002
H 3.087 -1.016 -6.617 3.043 -1.026 -6.614 -0.0038 -0.0020 0.0083 0.0001
H -2.529 2.562 -5.525 -2.500 2.583 -5.490 -0.0150 0.0091 0.0110 0.0001

Sum of the work: 0.0130 hartree. Energy above the relaxed shape: 0.0128 hartree